Computed electron affinities of radicals (isolated molecules, 298.15 K, ±0.5 kcal/mol)

{"radical": "CCc1cc(C[O])cc(C(C)=O)c1", "anion": "CCc1cc(C[O-])cc(C(C)=O)c1", "electron_affinity_kcal_per_mol": 55.9}
{"radical": "[CH2]C(=O)c1cc(CC)cc(CO)c1", "anion": "[CH2-]C(=O)c1cc(CC)cc(CO)c1", "electron_affinity_kcal_per_mol": 50.1}
{"radical": "COC[CH]C(=O)NCCN", "anion": "COC[CH-]C(=O)NCCN", "electron_affinity_kcal_per_mol": 44.3}
{"radical": "COCCC(=O)[N]CCN", "anion": "COCCC(=O)[N-]CCN", "electron_affinity_kcal_per_mol": 67.2}
{"radical": "COCCC(=O)NCC[NH]", "anion": "COCCC(=O)NCC[NH-]", "electron_affinity_kcal_per_mol": 33.2}
{"radical": "[NH]C(=O)CC(=O)c1cccc(C=O)c1", "anion": "[NH-]C(=O)CC(=O)c1cccc(C=O)c1", "electron_affinity_kcal_per_mol": 81.0}
{"radical": "NC(=O)[CH]C(=O)c1cccc(C=O)c1", "anion": "NC(=O)[CH-]C(=O)c1cccc(C=O)c1", "electron_affinity_kcal_per_mol": 75.0}
{"radical": "N#C[CH]C=CC(=O)CC(F)(F)F", "anion": "N#C[CH-]C=CC(=O)CC(F)(F)F", "electron_affinity_kcal_per_mol": 68.6}
{"radical": "N#CCC=CC(=O)[CH]C(F)(F)F", "anion": "N#CCC=CC(=O)[CH-]C(F)(F)F", "electron_affinity_kcal_per_mol": 72.1}
{"radical": "[O]C([SiH3])=CC(=O)Cc1ccc(F)cc1", "anion": "O=C(C=C([O-])[SiH3])Cc1ccc(F)cc1", "electron_affinity_kcal_per_mol": 77.7}
{"radical": "CN(CBr)C(=O)[CH]CC(=O)O", "anion": "CN(CBr)C(=O)[CH-]CC(=O)O", "electron_affinity_kcal_per_mol": 69.1}
{"radical": "CN(CBr)C(=O)C[CH]C(=O)O", "anion": "CN(CBr)C(=O)C[CH-]C(=O)O", "electron_affinity_kcal_per_mol": 55.3}
{"radical": "CN(CBr)C(=O)CCC([O])=O", "anion": "CN(CBr)C(=O)CCC(=O)[O-]", "electron_affinity_kcal_per_mol": 89.8}
{"radical": "N#C[C]1CC(F)CCS1", "anion": "N#C[C-]1CC(F)CCS1", "electron_affinity_kcal_per_mol": 45.3}
{"radical": "CCOc1nc([O])nc(OCC=O)n1", "anion": "CCOc1nc([O-])nc(OCC=O)n1", "electron_affinity_kcal_per_mol": 100.7}
{"radical": "CCOc1nc(O)nc(O[CH]C=O)n1", "anion": "CCOc1nc(O)nc(O[CH-]C=O)n1", "electron_affinity_kcal_per_mol": 49.4}